Bond lengths and angles (computed, gas phase, atoms numbered as in the SMILES, hydrogens last)

**COC(=O)C[C@H](O)CO**

bond	length (Å)
C1-O2	1.434
O2-C3	1.335
C3=O4	1.211
C3-C5	1.502
C5-C6	1.522
C6-O7	1.417
C6-C8	1.515
C8-O9	1.413

angle	value (degrees)
C1-O2-C3	114.8
O2-C3-O4	123.0
O2-C3-C5	112.0
O4-C3-C5	125.1
C3-C5-C6	112.5
C5-C6-O7	111.5
C5-C6-C8	111.4
O7-C6-C8	105.5
C6-C8-O9	111.3

**N#CC[C@H]1C[C@H]1/C=C/c1ccc(C#N)cc1**

bond	length (Å)
N1#C2	1.156
C2-C3	1.466
C3-C4	1.511
C4-C5	1.501
C5-C6	1.502
C6-C7	1.478
C7=C8	1.338
C8-C9	1.467
C9:C10	1.400
C10:C11	1.385
C11:C12	1.397
C12-C13	1.434
C13#N14	1.158
C12:C15	1.395
C15:C16	1.386
C6-C4	1.515
C16:C9	1.398

angle	value (degrees)
N1-C2-C3	177.7
C2-C3-C4	111.6
C3-C4-C5	118.7
C3-C4-C6	119.2
C5-C4-C6	59.7
C4-C5-C6	60.6
C5-C6-C7	122.8
C5-C6-C4	59.7
C7-C6-C4	119.4
C6-C7-C8	125.7
C7-C8-C9	124.5
C8-C9-C10	122.0
C8-C9-C16	119.4
C10-C9-C16	118.6

**N#CC[C@H]1C[C@H]1/C=C\c1ccc(C#N)cc1**

bond	length (Å)
N1#C2	1.156
C2-C3	1.466
C3-C4	1.510
C4-C5	1.496
C5-C6	1.509
C6-C7	1.477
C7=C8	1.341
C8-C9	1.471
C9:C10	1.399
C10:C11	1.385
C11:C12	1.397
C12-C13	1.434
C13#N14	1.158
C12:C15	1.396
C15:C16	1.387
C6-C4	1.515
C16:C9	1.399

angle	value (degrees)
N1-C2-C3	177.1
C2-C3-C4	110.4
C3-C4-C5	120.6
C3-C4-C6	119.9
C5-C4-C6	60.1
C4-C5-C6	60.6
C5-C6-C7	118.8
C5-C6-C4	59.3
C7-C6-C4	121.0
C6-C7-C8	126.1
C7-C8-C9	126.2
C8-C9-C10	119.5
C8-C9-C16	121.7
C10-C9-C16	118.8

**N#CC[C@H]1C[C@@H]1/C=C\c1ccc(C#N)cc1**

bond	length (Å)
N1#C2	1.156
C2-C3	1.465
C3-C4	1.510
C4-C5	1.495
C5-C6	1.511
C6-C7	1.473
C7=C8	1.340
C8-C9	1.472
C9:C10	1.399
C10:C11	1.385
C11:C12	1.397
C12-C13	1.434
C13#N14	1.158
C12:C15	1.395
C15:C16	1.387
C6-C4	1.510
C16:C9	1.398

angle	value (degrees)
N1-C2-C3	177.5
C2-C3-C4	111.3
C3-C4-C5	119.0
C3-C4-C6	118.1
C5-C4-C6	60.4
C4-C5-C6	60.3
C5-C6-C7	118.8
C5-C6-C4	59.3
C7-C6-C4	119.6
C6-C7-C8	126.4
C7-C8-C9	126.0
C8-C9-C10	119.7
C8-C9-C16	121.6
C10-C9-C16	118.7

**CCOc1ccc(C#CCC(=O)c2ccns2)c2ncccc12**

bond	length (Å)
C1-C2	1.507
C2-O3	1.424
O3-C4	1.353
C4:C5	1.374
C5:C6	1.410
C6:C7	1.376
C7-C8	1.425
C8#C9	1.208
C9-C10	1.458
C10-C11	1.525
C11=O12	1.213
C11-C13	1.476
C13:C14	1.377
C14:C15	1.413
C15:N16	1.322
N16:S17	1.639
C7:C18	1.431
C18:N19	1.360
N19:C20	1.315
C20:C21	1.409
C21:C22	1.370
C22:C23	1.411
C23:C4	1.426
S17:C13	1.710
C23:C18	1.414

angle	value (degrees)
C1-C2-O3	107.3
C2-O3-C4	117.3
O3-C4-C5	125.1
O3-C4-C23	114.9
C5-C4-C23	120.0
C4-C5-C6	119.9
C5-C6-C7	122.1
C6-C7-C8	121.5
C6-C7-C18	118.7
C8-C7-C18	119.7
C7-C8-C9	178.1
C8-C9-C10	176.7
C9-C10-C11	113.8
C10-C11-O12	120.5

**CC[C@]1(C)CCO[C@H]2CSCS[C@H](OC)C[C@H]21**

bond	length (Å)
C1-C2	1.525
C2-C3	1.546
C3-C4	1.529
C3-C5	1.535
C5-C6	1.522
C6-O7	1.420
O7-C8	1.424
C8-C9	1.515
C9-S10	1.799
S10-C11	1.821
C11-S12	1.798
S12-C13	1.838
C13-O14	1.401
O14-C15	1.416
C13-C16	1.522
C16-C17	1.543
C17-C3	1.552
C17-C8	1.531

angle	value (degrees)
C1-C2-C3	115.9
C2-C3-C4	107.5
C2-C3-C5	109.2
C2-C3-C17	111.2
C4-C3-C5	109.4
C4-C3-C17	111.7
C5-C3-C17	107.8
C3-C5-C6	112.6
C5-C6-O7	112.0
C6-O7-C8	111.6
O7-C8-C9	105.9
O7-C8-C17	109.9
C9-C8-C17	115.0
C8-C9-S10	114.8